Relaxed molecules, computed positions (Å). Atoms in the order of the SMILES, hydrogens last

COC/C(=C\C(C)=O)C1CC1

atom x y z
C1 0.624 -3.316 1.132
O2 0.730 -2.214 0.261
C3 0.053 -1.095 0.793
C4 0.189 0.074 -0.149
C5 -0.137 1.329 0.213
C6 -0.676 1.712 1.530
C7 -0.759 3.195 1.798
O8 -1.036 0.898 2.362
C9 0.667 -0.247 -1.514
C10 0.498 0.690 -2.670
C11 -0.362 -0.538 -2.583
H12 1.145 -4.147 0.667
H13 -0.422 -3.590 1.296
H14 1.083 -3.098 2.101
H15 -1.009 -1.325 0.939
H16 0.448 -0.837 1.779
H17 0.020 2.133 -0.493
H18 -1.386 3.674 1.045
H19 0.232 3.642 1.723
H20 -1.170 3.368 2.787
H21 1.528 -0.898 -1.540
H22 1.287 0.704 -3.407
H23 0.018 1.642 -2.506
H24 -1.398 -0.393 -2.312
H25 -0.168 -1.361 -3.253

COC(=O)C(C[C@@H]1CO1)(OC)OC

atom x y z
C1 2.957 -1.002 -0.741
O2 1.559 -0.705 -0.858
C3 1.198 0.430 -0.270
O4 1.956 1.221 0.227
C5 -0.332 0.603 -0.202
C6 -0.794 0.116 1.172
C7 -0.524 -1.340 1.401
C8 -0.266 -1.844 2.748
O9 0.806 -1.671 1.819
O10 -0.687 1.950 -0.251
C11 -0.267 2.630 -1.427
O12 -0.877 -0.130 -1.266
C13 -2.293 -0.108 -1.337
H14 3.099 -1.932 -1.279
H15 3.552 -0.206 -1.180
H16 3.217 -1.119 0.307
H17 -1.861 0.325 1.261
H18 -0.275 0.710 1.923
H19 -0.922 -2.028 0.663
H20 -0.267 -1.146 3.577
H21 -0.495 -2.874 2.990
H22 -0.651 2.141 -2.322
H23 -0.674 3.632 -1.355
H24 0.821 2.684 -1.475
H25 -2.682 0.906 -1.236
H26 -2.551 -0.501 -2.316
H27 -2.744 -0.744 -0.572